# Conformers, calculated (isolated molecules, atoms numbered as in the SMILES, hydrogens last, ±0.4 kJ/mol)

## Nc1cc(F)nc(/C=C\N2CC[C@@H]3CC[C@@H]4CC[C@]43C2)c1S

{"conformer": "1", "shape": "H23-N1-C2-C3 -161°; N6-C7-C8-C9 131°; C8-C9-N10-C11 180°; C7-C21-S22-H44 44°", "relative_energy_kj_per_mol": 0.00}
{"conformer": "2", "shape": "H23-N1-C2-C3 21°; N6-C7-C8-C9 131°; C8-C9-N10-C11 180°; C7-C21-S22-H44 49°", "relative_energy_kj_per_mol": 1.99}
{"conformer": "3", "shape": "H23-N1-C2-C3 21°; N6-C7-C8-C9 132°; C8-C9-N10-C11 -51°; C7-C21-S22-H44 50°", "relative_energy_kj_per_mol": 2.80}
{"conformer": "4", "shape": "H23-N1-C2-C3 22°; N6-C7-C8-C9 25°; C8-C9-N10-C11 12°; C7-C21-S22-H44 -80°", "relative_energy_kj_per_mol": 12.73}

## CC[C@@]1([Si](C)(C)CC(C)C)CC[C@@H](O)[C@@H]1B(O)OC

{"conformer": "1", "shape": "C1-C2-C3-Si4 -67°; C2-C3-Si4-C5 -23°; C3-Si4-C7-C8 -160°; Si4-C7-C8-C9 -151°; C12-C13-O14-H45 -74°", "relative_energy_kj_per_mol": 0.00}
{"conformer": "2", "shape": "C1-C2-C3-Si4 -55°; C2-C3-Si4-C5 -163°; C3-Si4-C7-C8 149°; Si4-C7-C8-C9 -172°; C12-C13-O14-H45 -73°", "relative_energy_kj_per_mol": 1.84}
{"conformer": "3", "shape": "C1-C2-C3-Si4 69°; C2-C3-Si4-C5 -97°; C3-Si4-C7-C8 -101°; Si4-C7-C8-C9 -169°; C12-C13-O14-H45 -63°", "relative_energy_kj_per_mol": 2.02}

## CC[C@@]1([Si](C)(C)CC(C)C)CC[C@@H](O)[C@H]1B(O)OC

{"conformer": "1", "shape": "C1-C2-C3-Si4 -58°; C2-C3-Si4-C5 89°; C3-Si4-C7-C8 148°; Si4-C7-C8-C9 67°; C12-C13-O14-H45 178°; hydrogen bond O14-H···O17 2.07 Å", "relative_energy_kj_per_mol": 0.00}
{"conformer": "2", "shape": "C1-C2-C3-Si4 -66°; C2-C3-Si4-C5 92°; C3-Si4-C7-C8 67°; Si4-C7-C8-C9 69°; C12-C13-O14-H45 178°; hydrogen bond O14-H···O18 2.05 Å", "relative_energy_kj_per_mol": 7.15}
{"conformer": "3", "shape": "C1-C2-C3-Si4 -54°; C2-C3-Si4-C5 -50°; C3-Si4-C7-C8 162°; Si4-C7-C8-C9 152°; C12-C13-O14-H45 60°; hydrogen bond O14-H···O17 2.11 Å", "relative_energy_kj_per_mol": 9.50}
{"conformer": "4", "shape": "C1-C2-C3-Si4 -52°; C2-C3-Si4-C5 83°; C3-Si4-C7-C8 163°; Si4-C7-C8-C9 -74°; C12-C13-O14-H45 60°", "relative_energy_kj_per_mol": 12.14}